Reaction thermochemistry (computed, isolated molecules, 298.15 K, from a machine-learned potential, ±0.5 kcal/mol):

reaction: type | ΔH (kcal/mol) | ΔG (kcal/mol)
CS(=O)CC1CO1 + C ⇌ CC1CO1 + CS(C)=O: exchange of groups with methane | 2.6 | 0.5
CS(=O)CC1CO1 + ClCl ⇌ CS(=O)CC1(Cl)CO1 + Cl: chlorination of a saturated carbon | -30.2 | -29.6
CS(=O)CC1CO1 + O ⇌ CS(=O)CC(O)CO: opening of the epoxide with water | -26.1 | -14.5
CS(=O)CC1CO1 + ClCl ⇌ CS(=O)C(Cl)C1CO1 + Cl: chlorination of a saturated carbon | -26.7 | -25.8